# Calculated effects of one substituent (isolated molecules, 298.15 K, ±0.02 eV)

## Bond dissociation enthalpy

substituent: molecule, product, bond dissociation enthalpy (eV)
aminomethyl: NCc1cccc(C(=O)NCBr)c1, NCc1c[c]cc(C(=O)NCBr)c1 + [H], 4.895
phenyl: O=C(NCBr)c1cccc(-c2ccccc2)c1, O=C(NCBr)c1c[c]cc(-c2ccccc2)c1 + [H], 4.898
carbamoyl: NC(=O)c1cccc(C(=O)NCBr)c1, NC(=O)c1c[c]cc(C(=O)NCBr)c1 + [H], 4.910
chloro: O=C(NCBr)c1cccc(Cl)c1, O=C(NCBr)c1c[c]cc(Cl)c1 + [H], 4.910
acetoxy: CC(=O)Oc1cccc(C(=O)NCBr)c1, CC(=O)Oc1c[c]cc(C(=O)NCBr)c1 + [H], 4.912

substituent: molecule, product, bond dissociation enthalpy (eV)
aminomethyl: NCc1ccc(C(=O)O)cn1, NCc1c[c]c(C(=O)O)cn1 + [H], 4.913
vinyl: C=Cc1ccc(C(=O)O)cn1, C=Cc1c[c]c(C(=O)O)cn1 + [H], 4.923
benzyl: O=C(O)c1ccc(Cc2ccccc2)nc1, O=C(O)c1[c]cc(Cc2ccccc2)nc1 + [H], 4.923
methoxycarbonyl: COC(=O)c1ccc(C(=O)O)cn1, COC(=O)c1c[c]c(C(=O)O)cn1 + [H], 4.935
trifluoromethyl: O=C(O)c1ccc(C(F)(F)F)nc1, O=C(O)c1[c]cc(C(F)(F)F)nc1 + [H], 4.955

## Proton affinity

substituent: molecule, product, proton affinity (eV)
fluoro: Cc1ccc(C(=O)C(=O)F)cc1, Cc1ccc(C(=[OH+])C(=O)F)cc1, 8.529
amino: Cc1ccc(C(=O)C(N)=O)cc1, Cc1ccc(C(=[OH+])C(N)=O)cc1, 8.842
2-furyl: Cc1ccc(C(=O)C(=O)c2ccco2)cc1, Cc1ccc(C(=[OH+])C(=O)c2ccco2)cc1, 8.993
methoxy: COC(=O)C(=O)c1ccc(C)cc1, COC(=O)C(=[OH+])c1ccc(C)cc1, 9.048
carbamoyl: Cc1ccc(C(=O)C(=O)C(N)=O)cc1, Cc1ccc(C(=[OH+])C(=O)C(N)=O)cc1, 9.225